# Calculated geometry and vibrations of C[C@](CN)(O[C@]1(C(F)(F)F)CCCCOC1)c1ncon1, C12H18F3N3O3 (gas phase, Å, at the energy minimum)

Harmonic vibrations (cm^-1): 43, 56, 68, 86, 90, 112, 118, 139, 167, 194, 208, 227, 235, 245, 258, 278, 292, 311, 320, 346, 354, 367, 376, 402, 446, 469, 485, 519, 537, 559, 582, 594, 627, 650, 684, 740, 779, 805, 823, 861, 894, 895, 911, 912, 926, 939, 947, 966, 981, 993, 1003, 1028, 1060, 1098, 1109, 1121, 1136, 1149, 1154, 1168, 1183, 1194, 1196, 1201, 1229, 1238, 1246, 1272, 1299, 1312, 1321, 1356, 1356, 1367, 1380, 1396, 1404, 1412, 1416, 1419, 1422, 1439, 1480, 1482, 1487, 1491, 1499, 1501, 1511, 1513, 1528, 1594, 1686, 2999, 3030, 3032, 3044, 3054, 3056, 3071, 3077, 3092, 3094, 3108, 3113, 3129, 3134, 3171, 3279, 3513, 3594
Zero-point energy: 827.0 kJ/mol
Entropy at 298.15 K (vibrations below 60 cm^-1 counted as 60): 589.9 J/(mol K)
Rotational constants (GHz): 0.415, 0.325, 0.237

39
C12H18F3N3O3
H 1.61 -0.54 -1.89
C -0.23 -0.91 1.64
H 2.71 3.28 -0.37
H 0.92 3.45 1.31
O -0.13 1.85 0.70
H 0.70 -3.17 -0.76
H 0.28 3.58 -0.34
O -0.79 -1.07 -0.73
H 2.59 1.83 0.61
C -0.80 0.22 -2.58
C 0.82 -2.67 0.20
C -0.66 0.35 3.23
H -1.07 0.98 3.99
O 0.66 0.20 3.22
H -1.45 -3.26 1.62
F -0.38 -0.81 -3.31
C -0.89 1.36 -0.38
H -3.09 -1.75 -0.25
C -0.25 0.18 -1.14
N 0.94 -0.66 2.15
F -2.14 0.19 -2.58
H -1.08 2.18 -1.08
H 0.89 -3.43 0.99
H 1.61 -0.13 -0.18
H 1.46 2.12 -2.21
C -1.61 -2.76 0.67
F -0.44 1.34 -3.23
C 2.09 2.41 -0.16
H -1.84 1.02 0.01
H -1.55 -3.51 -0.11
C 1.28 0.21 -1.16
C 1.96 1.56 -1.42
H 2.96 1.34 -1.79
N -2.94 -2.19 0.64
C 0.76 2.90 0.38
N -1.28 -0.31 2.31
C -0.41 -1.80 0.44
H -3.01 -1.46 1.34
H 1.75 -2.11 0.20